Computed reaction enthalpies from bond strengths (isolated molecules, 298.15 K, bond dissociation enthalpies in kJ/mol, machine-learned potential, ±1.9 kJ/mol)

COC(O)CN + OO (hydrogen peroxide) -> COC(O)O + NCO
Broken: C-C in COC(O)CN 356.6, O-O in OO (hydrogen peroxide) 209.5
Formed: C-O in COC(O)O 433.3, C-O in NCO 386.6
ΔH = 566.1 - 819.9 = -253.8 kJ/mol

COC(O)CO + CCl (chloromethane) -> C (methane) + OCC(O)OCCl
Broken: H-C in COC(O)CO 406.9, C-Cl in CCl (chloromethane) 349.7
Formed: H-C in C (methane) 438.0, C-Cl in OCC(O)OCCl 342.7
ΔH = 756.6 - 780.7 = -24.1 kJ/mol